Computed isomers (isolated molecules, 298.15 K):

C7H5N3O2 (±0.5 kcal/mol)

| isomer | ΔH relative to the lowest isomer listed (kcal/mol) |
| --- | --- |
| N#CCc1cccnc1[N+](=O)[O-] | 78.5 |
| O=[N+]([O-])c1nc2ccccc2[nH]1 | 62.6 |
| N#CCc1nccc(C(=O)O)n1 | 0.0 |

C11H20O (±0.5 kcal/mol)

| isomer | ΔH relative to the lowest isomer listed (kcal/mol) |
| --- | --- |
| C=C[C@H](CC)C[C@H](C=C)COC | 48.7 |
| C=C[C@H](O)C[C@@H](C=C)C(C)(C)C | 36.2 |
| CC(C)(C)[C@H]1CCCC[C@@H]1C=O | 7.8 |
| CC(=O)[C@H]1CCC[C@@H]1C(C)(C)C | 2.0 |
| CC(=O)[C@H]1CCCC[C@@H]1C(C)C | 0.0 |

C3H7ClFNO (±0.3 kcal/mol)

| isomer | ΔH relative to the lowest isomer listed (kcal/mol) |
| --- | --- |
| N[C@](O)(CF)CCl | 11.9 |
| N[C@](O)(Cl)CCF | 9.0 |
| N[C@](O)(F)CCCl | 0.0 |

C6H7ClN2 (±0.4 kcal/mol)

| isomer | ΔH relative to the lowest isomer listed (kcal/mol) |
| --- | --- |
| NCc1ccnc(Cl)c1 | 0.2 |
| NCc1cc(Cl)ccn1 | 0.0 |

C14H14O2 (±0.3 kcal/mol)

| isomer | ΔH relative to the lowest isomer listed (kcal/mol) |
| --- | --- |
| COc1ccc([C@@H]2C=C[C@H](C=O)C=C2)cc1 | 0.1 |
| COc1ccc([C@@H]2C=C[C@@H](C=O)C=C2)cc1 | 0.0 |

C15H27N (±0.7 kcal/mol)

| isomer | ΔH relative to the lowest isomer listed (kcal/mol) |
| --- | --- |
| C1CCC(CC[C@H]2C[C@@H]3CCNC[C@@H]32)CC1 | 21.6 |
| C1CC[C@H]2CCCC[C@@H]3CCNC[C@@]23CC1 | 14.1 |
| C1CCC(N[C@@]23CCCC[C@H]2CCCC3)C1 | 0.0 |